**Computed heats of reaction (isolated molecules, 298.15 K, machine-learned potential, ±0.7 kcal/mol)**

reaction: type | reaction enthalpy (kcal/mol) | Gibbs energy of reaction (kcal/mol)
COc1cc([N+](=O)[O-])on1 + ClCl = O=[N+]([O-])c1cc(OCCl)no1 + Cl: chlorination of a saturated carbon | -27.1 | -26.5